Tautomers (computed, isolated molecules, 298.15 K, ±0.3 kcal/mol):

| tautomer A | tautomer B | ΔH (A to B) (kcal/mol) | ΔG (A to B) (kcal/mol) |
| --- | --- | --- | --- |
| Nc1nc(S)c[nH]1 | Nc1ncc(S)[nH]1 | -0.7 | -0.5 |
| Nc1nc(S)c[nH]1 | N=C1N=C(S)CN1 | 8.1 | 8.7 |
| Nc1nc(S)c[nH]1 | NC1=NC(=S)CN1 | 0.9 | 1.6 |
| Nc1nc(S)c[nH]1 | N=C1NCC(=S)N1 | -0.8 | 0.0 |
| Nc1ncc[nH]1 | N=c1[nH]cc[nH]1 | 10.3 | 9.7 |
| O=C(O)c1c[nH]cn1 | OC(O)=C1C=NC=N1 | 25.0 | 25.0 |
| O=C(O)c1c[nH]cn1 | O=C(O)C1C=NC=N1 | 22.7 | 22.4 |
| O=C(O)c1c[nH]cn1 | O=C(O)c1cnc[nH]1 | -0.7 | -0.9 |